Isomers of C5H7F3N2O2, computed (isolated molecules, 298.15 K, from a machine-learned potential, ±0.9 kJ/mol)

isomer	enthalpy above the lowest of these (kJ/mol)
CC(=O)N[C@H]1C[N@@]1OC(F)(F)F	5
CC(=O)N[C@H]1C[N@]1OC(F)(F)F	0